Electron affinities of radicals (computed, gas phase, 298.15 K, ±2 kJ/mol):

radical	anion	electron affinity (kJ/mol)
[CH2]S(=O)CC[N+](C)(C)[O-]	[CH2-]S(=O)CC[N+](C)(C)[O-]	192.4
CS(=O)[CH]C[N+](C)(C)[O-]	CS(=O)[CH-]C[N+](C)(C)[O-]	220.7